Proton affinities, calculated (gas phase, 298.15 K, from a machine-learned potential, ±0.5 kcal/mol)

**C#Cc1csc(C(C)C)n1**

ion formed             atom  proton affinity (kcal/mol)
C#Cc1csc(C(C)C)[nH+]1  N     222.1

**COC(=O)c1cc(O)cc(CN)c1**

ion formed                   atom  proton affinity (kcal/mol)
COC(=O)c1cc(O)cc(C[NH3+])c1  N     220.4
COC(=[OH+])c1cc(O)cc(CN)c1   O     207.5
C[OH+]C(=O)c1cc(O)cc(CN)c1   O     184.6
COC(=O)c1cc([OH2+])cc(CN)c1  O     181.2

**C=CCC=CCS**

ion formed      atom  proton affinity (kcal/mol)
C=CCC=CC[SH2+]  S     192.3

**CC(=O)OC1CCC=CC1F**

ion formed             atom  proton affinity (kcal/mol)
CC(=[OH+])OC1CCC=CC1F  O     204.0
CC(=O)[OH+]C1CCC=CC1F  O     185.0

**COS(=O)(=O)c1cccc(CC#N)c1**

ion formed                     atom  proton affinity (kcal/mol)
COS(=O)(=[OH+])c1cccc(CC#N)c1  O     193.3
COS(=O)(=O)c1cccc(CC#[NH+])c1  N     188.6
C[OH+]S(=O)(=O)c1cccc(CC#N)c1  O     181.6

**COc1cccc(CP(C)C)c1**

ion formed              atom  proton affinity (kcal/mol)
COc1cccc(C[PH+](C)C)c1  P     233.3
C[OH+]c1cccc(CP(C)C)c1  O     191.2